Geometry, computed (gas phase, Å, at the energy minimum):

OB(O)OC[C@@H]1CCC[C@@H]2C[C@@H](O)[C@@H]2[C@H]1Cc1ccsn1, C14H22BNO4S

Rotational constants (GHz): 0.335, 0.235, 0.163

43
C14H22BNO4S
C -0.3579 -0.5426 2.4091
C 2.6180 -0.5409 -0.4922
H 3.1928 -3.5419 -1.8485
S 3.9635 -1.2798 -2.3877
C 0.4403 0.5172 0.2664
H -0.9113 -0.3600 3.3354
H -0.5796 2.8142 -3.1457
H 2.5326 1.4988 -2.3991
B -1.0397 -2.8607 2.1208
C -2.6909 0.7674 0.4976
H -2.9844 -0.2174 0.8582
H 0.6184 2.5472 -0.4683
O -0.4923 -3.2883 3.2949
H -3.0925 0.7105 -1.6248
C -0.2971 0.7455 1.5978
C 0.1792 1.5949 -0.7773
H -1.5196 2.4381 1.1558
H 2.1420 -0.0476 1.4944
C -1.6768 1.4009 1.4560
C 2.4223 -1.9497 -0.5322
O -0.9998 -1.5692 1.6636
C -1.2714 1.8017 -1.3173
H 0.7202 0.1915 -2.3758
O 1.7474 1.9455 -2.7438
H -3.5844 1.3948 0.5354
O -1.6518 -3.8039 1.3536
H -2.1281 1.4468 2.4512
N 3.4216 -0.0569 -1.4243
H 0.6539 -0.8655 2.6768
H 1.7983 -2.5001 0.1556
H -2.0116 -3.4221 0.5527
H 2.4409 1.3440 0.4658
H 0.3059 1.4361 2.2011
C -2.2237 0.6753 -0.9637
H -1.2250 1.1953 -3.4956
C 0.6280 1.2742 -2.2300
H -0.0854 -2.5954 3.8128
H -1.7185 2.7525 -1.0249
H 0.0754 -0.4304 -0.1363
C 3.1290 -2.5054 -1.5614
C -0.7077 1.8058 -2.7569
C 1.9594 0.3663 0.5006
H -1.7400 -0.2865 -1.1499

OB(O)OCCOc1nccnn1, C5H8BN3O4

Rotational constants (GHz): 1.892, 0.396, 0.350

21
C5H8BN3O4
O -0.0780 -2.3859 -1.3185
H -2.3535 4.3996 0.0182
N -1.2456 1.4604 -1.1413
H 2.7568 -1.5065 1.2641
H 0.0784 -1.4374 -1.3178
C 1.9067 -1.3847 0.5940
O -0.2877 -4.2230 0.1420
C -1.7790 3.4881 -0.0465
H 0.7546 -0.0424 1.8237
H -2.6854 2.7315 -1.8674
C -0.3714 1.3286 -0.1358
H -0.8924 -4.5013 -0.5463
O 0.3500 0.2080 -0.1942
C 1.2827 -0.0430 0.8726
N -0.1556 2.1691 0.8668
C -1.9586 2.5656 -1.0831
B 0.2221 -2.9896 -0.1305
H 2.0364 0.7433 0.8827
N -0.8871 3.2854 0.9077
O 1.0275 -2.4579 0.8431
H 2.2792 -1.4081 -0.4335

OB(O)O/N=C/c1ncn[nH]1, C3H5BN4O3

Rotational constants (GHz): 4.401, 0.441, 0.401

16
C3H5BN4O3
C 0.2507 0.2822 1.6283
C 0.7379 0.5685 0.2920
B 0.1184 -0.0888 -3.0232
N 0.8263 0.6901 2.7466
N 0.1205 0.0790 -0.7127
H 1.6179 1.1914 0.1869
H -1.1992 -1.0636 -2.0345
H 0.1796 0.3104 4.7569
O 0.7284 0.4666 -1.9010
H -1.4958 -0.8726 1.2855
O -0.9457 -0.9251 -2.9507
C 0.0117 0.1751 3.7037
N -0.8485 -0.4363 1.9165
H 0.2380 -0.1332 -4.9454
O 0.6800 0.2729 -4.1993
N -1.0201 -0.5166 3.2505

OB(O)ON[C@@H]1C[C@H]2CN[C@@]2(C(F)F)CN1, C7H14BF2N3O3

Rotational constants (GHz): 0.799, 0.415, 0.359

30
C7H14BF2N3O3
N -1.3544 -0.3046 -0.8936
H -1.9079 -1.6383 0.6913
H 1.2861 0.6046 0.3770
C 0.2080 -1.3584 0.6125
C 1.0480 -0.4888 2.3385
H 0.7393 0.0298 3.2453
O 0.4481 0.9401 -2.7368
H 2.2997 2.4689 -2.9872
N 0.2645 -1.7152 2.0468
C 1.3199 -2.0386 -0.1514
C -1.1423 -1.5041 -0.0800
F 1.1324 -3.3920 -0.0998
N -1.4538 2.0449 -0.9882
H -1.1637 -2.3733 -0.7351
O -0.1022 2.5289 -0.9875
H -2.1336 -0.4409 -1.5246
C 0.5539 0.0986 1.0012
H -0.4990 1.9332 1.4271
H 2.1291 -0.6399 2.3610
C -1.6069 0.8982 -0.1003
H -1.2983 0.4612 1.9748
H -2.6592 0.9487 0.2103
F 1.3144 -1.6923 -1.4585
H 2.3096 -1.8280 0.2564
B 0.6682 2.0830 -2.0525
C -0.7269 0.9032 1.1569
H -1.9460 2.8269 -0.5717
H -0.1817 0.3649 -2.2649
H 0.7116 -2.5985 2.2569
O 1.7433 2.8780 -2.3238